# Calculated reaction enthalpies from bond strengths (gas phase, 298.15 K, bond dissociation enthalpies in kJ/mol, ±2 kJ/mol)

C#CCCC(=O)C=C(O)COC + chloromethane (CCl) -> methane (C) + C#CCCC(=O)C=C(O)C(Cl)OC
Broken: H-C in C#CCCC(=O)C=C(O)COC 349, C-Cl in chloromethane (CCl) 350
Formed: H-C in methane (C) 438, C-Cl in C#CCCC(=O)C=C(O)C(Cl)OC 288
ΔH = 699 - 726 = -27 kJ/mol

COS(=O)(=O)OCCCO + hydrogen chloride (Cl) -> COS(=O)(=O)OCCC(O)Cl + hydrogen ([H][H])
Broken: C-H in COS(=O)(=O)OCCCO 404, Cl-H in hydrogen chloride (Cl) 431
Formed: C-Cl in COS(=O)(=O)OCCC(O)Cl 353, H-H in hydrogen ([H][H]) 435
ΔH = 835 - 788 = 47 kJ/mol

COOCOc1ccccc1 + methane (C) -> COOC + anisole (COc1ccccc1)
Broken: O-C in COOCOc1ccccc1 301, C-H in methane (C) 438
Formed: O-C in COOC 279, C-H in anisole (COc1ccccc1) 408
ΔH = 739 - 687 = 52 kJ/mol